Isomers of C18H32FNOS2Si (computed, gas phase, 298.15 K, machine-learned potential, ±0.3 kcal/mol)

| isomer | relative enthalpy (kcal/mol) |
| --- | --- |
| CS[C@@H]1[C@@H](F)[C@@]1(O[C@](C)([C@H](C)c1cncs1)C(C)(C)C)[Si](C)(C)C | 0.8 |
| CS[C@@H]1[C@@H](F)[C@@]1(O[C@@](C)([C@@H](C)c1cncs1)C(C)(C)C)[Si](C)(C)C | 1.2 |
| CS[C@@H]1[C@@H](F)[C@@]1(O[C@@](C)([C@H](C)c1cncs1)C(C)(C)C)[Si](C)(C)C | 0.0 |
| CS[C@@H]1[C@@H](F)[C@]1(O[C@@](C)([C@@H](C)c1cncs1)C(C)(C)C)[Si](C)(C)C | 2.2 |